Calculated conformers (gas phase, atoms numbered as in the SMILES, hydrogens last, ±0.1 kcal/mol)

CC(C)([C@H](F)Cl)[C@]1(OC(F)(F)F)CNCS1:

{"conformer": "1", "shape": "C1-C2-C4-F5 -178°; C1-C2-C7-O8 -56°; C2-C7-O8-C9 121°; C7-O8-C9-F10 -57°", "relative_energy_kcal_per_mol": 0.00}
{"conformer": "2", "shape": "C1-C2-C4-F5 -59°; C1-C2-C7-O8 -67°; C2-C7-O8-C9 -173°; C7-O8-C9-F10 67°", "relative_energy_kcal_per_mol": 1.08}
{"conformer": "3", "shape": "C1-C2-C4-F5 -175°; C1-C2-C7-O8 70°; C2-C7-O8-C9 -167°; C7-O8-C9-F10 -175°", "relative_energy_kcal_per_mol": 1.40}
{"conformer": "4", "shape": "C1-C2-C4-F5 -172°; C1-C2-C7-O8 -54°; C2-C7-O8-C9 117°; C7-O8-C9-F10 -175°", "relative_energy_kcal_per_mol": 2.81}
{"conformer": "5", "shape": "C1-C2-C4-F5 -171°; C1-C2-C7-O8 180°; C2-C7-O8-C9 123°; C7-O8-C9-F10 -175°", "relative_energy_kcal_per_mol": 3.65}

CC(C)([C@H](F)Cl)[C@@]1(OC(F)(F)F)CNCS1:

{"conformer": "1", "shape": "C1-C2-C4-F5 -177°; C1-C2-C7-O8 64°; C2-C7-O8-C9 171°; C7-O8-C9-F10 56°", "relative_energy_kcal_per_mol": 0.00}
{"conformer": "2", "shape": "C1-C2-C4-F5 -55°; C1-C2-C7-O8 63°; C2-C7-O8-C9 -147°; C7-O8-C9-F10 77°", "relative_energy_kcal_per_mol": 0.91}
{"conformer": "3", "shape": "C1-C2-C4-F5 -62°; C1-C2-C7-O8 -73°; C2-C7-O8-C9 166°; C7-O8-C9-F10 175°", "relative_energy_kcal_per_mol": 1.66}
{"conformer": "4", "shape": "C1-C2-C4-F5 46°; C1-C2-C7-O8 -59°; C2-C7-O8-C9 -118°; C7-O8-C9-F10 -70°", "relative_energy_kcal_per_mol": 2.06}
{"conformer": "5", "shape": "C1-C2-C4-F5 -60°; C1-C2-C7-O8 165°; C2-C7-O8-C9 165°; C7-O8-C9-F10 57°", "relative_energy_kcal_per_mol": 4.13}